Computed reaction enthalpies from bond strengths (isolated molecules, 298.15 K, bond dissociation enthalpies in kJ/mol, ±2 kJ/mol)

O=C(O)c1ccc2cc(Cl)oc2c1 + CCl → Cc1cc2ccc(C(=O)O)cc2o1 + ClCl
Broken: C-Cl in O=C(O)c1ccc2cc(Cl)oc2c1 423.3, C-Cl in CCl 349.7
Formed: C-C in Cc1cc2ccc(C(=O)O)cc2o1 476.3, Cl-Cl in ClCl 242.0
ΔH = 773.0 - 718.3 = 54.7 kJ/mol

C#CC(C)=Cc1ccco1 + [H][H] → C + C#CC=Cc1ccco1
Broken: C-C in C#CC(C)=Cc1ccco1 391.6, H-H in [H][H] 435.4
Formed: C-H in C 438.0, C-H in C#CC=Cc1ccco1 431.6
ΔH = 827.0 - 869.6 = -42.6 kJ/mol

CC(C)CC[N+](C)(C)[O-] + Br → CC(CBr)CC[N+](C)(C)[O-] + [H][H]
Broken: C-H in CC(C)CC[N+](C)(C)[O-] 425.9, Br-H in Br 364.7
Formed: C-Br in CC(CBr)CC[N+](C)(C)[O-] 308.4, H-H in [H][H] 435.4
ΔH = 790.6 - 743.8 = 46.8 kJ/mol

C=C(C)CC(=NCc1ccc(N)cc1)OC + ClCl → Nc1ccc(Cl)cc1 + C=C(C)CC(=NCCl)OC
Broken: C-C in C=C(C)CC(=NCc1ccc(N)cc1)OC 388.0, Cl-Cl in ClCl 242.0
Formed: C-Cl in Nc1ccc(Cl)cc1 408.5, C-Cl in C=C(C)CC(=NCCl)OC 311.2
ΔH = 630.0 - 719.7 = -89.7 kJ/mol